Distorted molecules, calculated positions (Å) and forces (eV/Å, ±0.009). Atoms in the order of the SMILES, hydrogens last

**COC(=O)CC(=O)OC(=O)CC(F)F**

Energy above the relaxed shape: 11.235 eV

22
positions, forces
C -2.468 -2.336 -1.831 -15.919 3.114 7.654
O -2.422 -0.984 -1.762 -1.130 2.353 -3.356
C -1.299 -0.476 -1.414 2.043 1.459 5.128
O -0.585 -1.110 -0.614 0.272 0.773 -2.305
C -1.152 1.110 -1.424 1.461 -2.161 -5.064
C 0.173 1.439 -0.711 -9.518 -1.016 4.077
O 1.010 2.037 -1.166 5.937 2.340 -2.065
O -0.268 1.465 0.725 2.217 -2.065 -3.413
C 0.869 1.529 1.573 0.077 -6.904 -10.834
O 0.732 2.298 2.307 -0.019 10.239 12.350
C 2.044 0.716 1.158 -4.253 -6.687 1.671
C 2.602 -0.007 2.352 -20.924 23.117 7.952
F 3.430 -0.624 2.309 25.465 -20.351 -4.020
F 1.713 -0.598 3.278 -1.381 0.299 -1.325
H -3.617 -2.644 -2.201 3.659 0.718 0.217
H -1.757 -2.805 -2.023 11.228 -6.862 -4.499
H -2.587 -2.651 -0.672 0.127 0.237 -2.155
H -2.080 1.515 -1.073 -0.040 0.427 0.727
H -1.017 1.506 -2.599 -0.423 -1.099 3.050
H 2.782 1.009 0.529 1.907 1.565 -1.669
H 1.517 -0.260 0.704 0.923 1.952 -0.177
H 3.115 1.062 3.249 -1.710 -1.448 -1.946

**O/C=C/B(O)O**

Energy above the relaxed shape: 0.165 eV

11
positions, forces
O -1.880 0.402 -1.975 -1.872 -0.320 0.244
C -0.754 0.270 -1.274 0.405 0.252 0.261
C -0.644 -0.039 0.014 -1.927 -0.982 1.599
B 0.700 -0.176 0.737 0.144 0.200 0.030
O 0.693 -0.525 2.065 0.727 0.041 -0.025
O 1.850 0.093 0.032 -0.249 0.005 -0.144
H -2.670 0.184 -1.406 1.411 0.340 -0.793
H 0.119 0.500 -1.861 0.068 0.005 -0.205
H -1.616 -0.303 0.605 1.747 0.584 -1.112
H 1.594 -0.553 2.421 -0.584 -0.062 -0.018
H 2.671 0.067 0.514 0.132 -0.064 0.165